Computed reaction energies (isolated molecules, 298.15 K, machine-learned potential, ±3 kJ/mol):

| reaction | type | ΔH (kJ/mol) |
| --- | --- | --- |
| CC(=O)O + CC(=O)Oc1ccc([N+](=O)[O-])cc1 ⇌ O=C(O)CC(=O)Oc1ccc([N+](=O)[O-])cc1 + C | reverse of the exchange of groups with methane | 5 |
| CC(=O)Oc1ccc([N+](=O)[O-])cc1 + O=C=O ⇌ O=C(O)CC(=O)Oc1ccc([N+](=O)[O-])cc1 | reverse of the loss of carbon dioxide | 43 |
| O=C(O)CC(=O)Oc1cc([N+](=O)[O-])co1 + O ⇌ O=C(O)CC(=O)Oc1ccco1 + O[N+](=O)[O-] | reverse of the nitration of the aromatic ring with nitric acid | 111 |
| CNC(=O)CC(=O)Oc1ccco1 + O ⇌ O=C(O)CC(=O)Oc1ccco1 + CN | reverse of the condensation of the acid with methylamine | 41 |
| O=C(O)CC(=O)Oc1sccc1[N+](=O)[O-] + O ⇌ O=C(O)CC(=O)Oc1cccs1 + O[N+](=O)[O-] | reverse of the nitration of the aromatic ring with nitric acid | 117 |
| CC(=O)Oc1cccs1 + O=C=O ⇌ O=C(O)CC(=O)Oc1cccs1 | reverse of the loss of carbon dioxide | 46 |
| CCC(=O)Oc1ccncc1 + O=CO ⇌ O=C(O)CC(=O)Oc1ccncc1 + C | reverse of the exchange of groups with methane | -24 |
| COC(=O)CC(=O)Oc1ccncc1 + O ⇌ O=C(O)CC(=O)Oc1ccncc1 + CO | reverse of the esterification with methanol | 22 |